Geometry and vibrations (computed, gas phase, Å, at the energy minimum):

CN([C@H](O)Cl)[C@@H]1c2ncnnc2[C@@H]1C(F)(F)F, C8H8ClF3N4O

25
C8H8ClF3N4O
C 0.781 -1.788 -1.782
N -0.063 -0.740 -1.211
C -1.428 -0.908 -1.580
O -2.241 0.158 -1.346
Cl -2.160 -2.411 -0.744
C 0.189 -0.596 0.199
C -0.627 0.335 1.081
N -1.855 0.619 1.430
C -1.838 1.546 2.425
N -0.788 2.119 3.009
N 0.467 1.826 2.593
C 0.493 0.941 1.629
C 1.458 0.249 0.687
C 2.062 1.213 -0.311
F 2.940 2.007 0.309
F 2.723 0.574 -1.281
F 1.147 1.991 -0.881
H 0.633 -1.816 -2.859
H 0.543 -2.771 -1.361
H 1.823 -1.555 -1.589
H -1.466 -1.156 -2.634
H -2.488 0.202 -0.411
H 0.231 -1.576 0.694
H -2.797 1.869 2.802
H 2.260 -0.333 1.133

Vibrational wavenumbers, cm⁻¹: 48, 60, 69, 74, 102, 125, 170, 196, 227, 243, 267, 277, 317, 329, 360, 382, 402, 486, 508, 527, 533, 553, 582, 621, 649, 669, 710, 772, 776, 807, 855, 933, 949, 963, 972, 990, 1083, 1143, 1150, 1156, 1170, 1178, 1193, 1210, 1212, 1230, 1233, 1270, 1302, 1305, 1350, 1384, 1393, 1418, 1426, 1449, 1477, 1504, 1518, 1605, 1648, 2976, 3011, 3114, 3126, 3152, 3165, 3219, 3671
Zero-point energy: 108.6 kcal/mol
Entropy at 298.15 K (vibrations below 60 cm^-1 counted as 60): 516.2 J/(mol K)
Rotational constants (GHz): 0.564, 0.404, 0.271

CN([C@H](O)NO)[C@H]1CCN[C@@]1(C(=O)N[C@H]1CCON1)[N+](=O)[O-], C10H20N6O6

42
C10H20N6O6
C -0.110 2.712 -0.665
N -0.638 1.379 -0.399
C -1.971 1.398 0.157
O -2.317 0.159 0.704
N -2.961 1.663 -0.880
O -4.210 1.928 -0.227
C -0.449 0.371 -1.426
C -0.372 0.776 -2.899
C 0.145 -0.503 -3.548
N 1.042 -1.075 -2.534
C 0.821 -0.513 -1.272
C 0.704 -1.586 -0.175
O 0.826 -2.761 -0.465
N 0.364 -1.148 1.069
C 0.486 -2.069 2.201
C 1.932 -2.165 2.695
C 1.980 -1.039 3.745
O 0.699 -0.410 3.689
N -0.171 -1.532 3.378
N 2.022 0.444 -0.919
O 2.301 0.635 0.260
O 2.565 0.996 -1.853
H -0.597 3.217 -1.507
H -0.246 3.318 0.228
H 0.954 2.668 -0.876
H -2.000 2.175 0.929
H -1.495 -0.281 0.956
H -2.739 2.564 -1.293
H -4.668 1.088 -0.309
H -1.275 -0.335 -1.328
H 0.339 1.587 -3.047
H -1.346 1.074 -3.278
H 0.690 -0.309 -4.469
H -0.683 -1.181 -3.770
H 1.108 -2.081 -2.494
H 0.659 -0.198 1.269
H 0.053 -3.023 1.918
H 2.110 -3.135 3.151
H 2.634 -2.025 1.877
H 2.149 -1.439 4.745
H 2.712 -0.267 3.522
H -1.048 -1.077 3.139

Vibrational wavenumbers, cm⁻¹: 19, 29, 50, 57, 62, 74, 76, 105, 122, 128, 140, 156, 173, 195, 208, 224, 245, 260, 286, 298, 303, 334, 348, 354, 366, 442, 447, 464, 482, 512, 524, 540, 586, 615, 656, 672, 690, 738, 756, 770, 781, 817, 835, 855, 869, 882, 908, 921, 932, 963, 977, 987, 997, 1006, 1017, 1034, 1061, 1064, 1082, 1088, 1116, 1122, 1140, 1147, 1160, 1180, 1206, 1212, 1238, 1245, 1250, 1255, 1271, 1283, 1290, 1317, 1321, 1331, 1348, 1357, 1368, 1369, 1376, 1380, 1418, 1421, 1429, 1440, 1479, 1486, 1494, 1496, 1501, 1514, 1520, 1531, 1535, 1539, 1599, 1748, 2990, 3014, 3028, 3057, 3064, 3080, 3093, 3099, 3100, 3132, 3139, 3149, 3150, 3154, 3485, 3496, 3522, 3583, 3701, 3835
Zero-point energy: 217.1 kcal/mol
Entropy at 298.15 K (vibrations below 60 cm^-1 counted as 60): 645.9 J/(mol K)
Rotational constants (GHz): 0.358, 0.253, 0.191

CN([C@@H](O)NO)[C@H]1CCN[C@]1(C(=O)N[C@H]1CCON1)[N+](=O)[O-], C10H20N6O6

42
C10H20N6O6
C 0.540 -1.407 1.279
N 1.213 -0.412 0.447
C 2.457 0.036 1.075
O 3.249 0.768 0.200
N 2.080 0.795 2.258
O 1.709 2.103 1.808
C 1.308 -0.737 -0.974
C 1.684 -2.191 -1.325
C 0.356 -2.922 -1.584
N -0.658 -1.857 -1.594
C -0.043 -0.596 -1.717
C -1.061 0.515 -1.405
O -2.008 0.681 -2.157
N -0.832 1.179 -0.268
C -1.723 2.153 0.309
C -3.119 1.600 0.574
C -2.892 0.810 1.855
O -1.690 1.348 2.457
N -1.200 2.428 1.645
N 0.361 -0.290 -3.207
O 0.123 -1.143 -4.042
O 0.901 0.783 -3.412
H -0.411 -1.671 0.822
H 1.137 -2.319 1.399
H 0.361 -0.976 2.259
H 3.055 -0.815 1.424
H 2.871 1.658 0.202
H 2.929 0.968 2.787
H 0.745 2.157 1.932
H 2.015 -0.035 -1.399
H 2.272 -2.652 -0.535
H 2.293 -2.189 -2.227
H 0.382 -3.452 -2.535
H 0.122 -3.635 -0.794
H -1.414 -1.987 -2.251
H -0.007 0.876 0.261
H -1.732 3.077 -0.270
H -3.805 2.430 0.734
H -3.480 0.995 -0.251
H -3.712 0.909 2.565
H -2.704 -0.244 1.659
H -1.669 3.262 1.994

Vibrational wavenumbers, cm⁻¹: 35, 44, 53, 66, 68, 77, 91, 97, 124, 141, 148, 152, 187, 200, 215, 230, 249, 263, 285, 302, 324, 339, 372, 385, 420, 458, 480, 491, 515, 549, 555, 626, 662, 710, 718, 723, 734, 766, 773, 807, 814, 840, 848, 860, 869, 870, 886, 888, 927, 932, 940, 946, 980, 1027, 1031, 1043, 1045, 1051, 1068, 1089, 1107, 1112, 1136, 1166, 1174, 1189, 1196, 1213, 1232, 1240, 1246, 1264, 1281, 1294, 1300, 1330, 1332, 1334, 1349, 1371, 1375, 1377, 1378, 1387, 1415, 1433, 1441, 1443, 1461, 1466, 1494, 1503, 1510, 1517, 1523, 1535, 1537, 1615, 1622, 1746, 2985, 2998, 3051, 3061, 3072, 3078, 3084, 3092, 3111, 3113, 3127, 3158, 3159, 3170, 3227, 3440, 3499, 3578, 3579, 3730
Zero-point energy: 217.8 kcal/mol
Entropy at 298.15 K (vibrations below 60 cm^-1 counted as 60): 632.7 J/(mol K)
Rotational constants (GHz): 0.374, 0.274, 0.207

CN([C@@H](O)NO)[C@H]1CCN[C@]1(C(=O)N[C@@H]1CCON1)[N+](=O)[O-], C10H20N6O6

42
C10H20N6O6
C 1.635 -1.268 1.502
N 0.568 -0.976 0.546
C -0.686 -1.678 0.802
O -0.513 -2.919 1.446
N -1.610 -0.814 1.515
O -1.119 -0.648 2.854
C 1.071 -1.098 -0.826
C 1.076 -2.526 -1.423
C -0.121 -2.589 -2.393
N -0.718 -1.251 -2.314
C 0.238 -0.327 -1.867
C -0.424 1.029 -1.576
O -1.097 1.539 -2.454
N -0.185 1.547 -0.359
C -0.914 2.698 0.133
C 0.007 3.686 0.857
C -0.184 3.304 2.334
O -0.942 2.096 2.307
N -1.856 2.337 1.193
N 1.272 0.038 -3.012
O 2.188 0.783 -2.704
O 1.085 -0.446 -4.111
H 1.264 -1.135 2.514
H 2.030 -2.283 1.400
H 2.444 -0.558 1.340
H -1.171 -1.880 -0.150
H -0.375 -2.732 2.381
H -2.464 -1.350 1.642
H -0.963 0.308 2.891
H 2.071 -0.674 -0.807
H 1.005 -3.268 -0.631
H 2.006 -2.697 -1.961
H 0.213 -2.819 -3.405
H -0.855 -3.335 -2.092
H -1.227 -0.937 -3.127
H 0.193 0.886 0.320
H -1.456 3.132 -0.702
H -0.308 4.710 0.676
H 1.031 3.568 0.514
H 0.742 3.083 2.857
H -0.744 4.068 2.872
H -2.205 1.395 1.018

Vibrational wavenumbers, cm⁻¹: 36, 44, 59, 62, 79, 93, 105, 116, 123, 147, 156, 167, 178, 202, 220, 240, 259, 263, 274, 290, 324, 345, 348, 403, 433, 442, 456, 468, 517, 534, 596, 612, 632, 656, 691, 710, 734, 742, 779, 793, 805, 822, 831, 842, 853, 865, 876, 888, 913, 931, 944, 975, 984, 998, 1026, 1034, 1043, 1076, 1079, 1100, 1110, 1123, 1144, 1156, 1169, 1176, 1210, 1223, 1252, 1253, 1259, 1266, 1273, 1289, 1298, 1314, 1323, 1331, 1336, 1366, 1377, 1378, 1384, 1413, 1421, 1436, 1455, 1465, 1469, 1475, 1498, 1500, 1508, 1520, 1525, 1529, 1541, 1592, 1612, 1749, 3012, 3053, 3058, 3080, 3093, 3094, 3097, 3118, 3125, 3129, 3134, 3143, 3150, 3154, 3362, 3445, 3472, 3579, 3668, 3795
Zero-point energy: 218.3 kcal/mol
Entropy at 298.15 K (vibrations below 60 cm^-1 counted as 60): 628.3 J/(mol K)
Rotational constants (GHz): 0.389, 0.271, 0.194